**Computed tautomers (gas phase, 298.15 K, from a machine-learned potential, ±1.9 kJ/mol)**

tautomer A	tautomer B	ΔH (A to B) (kJ/mol)	ΔG (A to B) (kJ/mol)	B at equilibrium (%)
O=CCC(=O)NCC(=O)O	O=C(O)CN=C(O)C=CO	54	57	<1
O=CCC(=O)NCC(=O)O	O=CCC(=O)NC=C(O)O	77	77	<1
O=CCC(=O)NCC(=O)O	O=C(O)CNC(=O)C=CO	20	16	<1
O=CCC(=O)NCC(=O)O	O=CCC(O)=NCC(=O)O	60	58	<1
CC(=O)OC1=CC(=O)C=CC1=O	C=C(O)OC1=CC(=O)C=CC1=O	105	108	<1
C=CCCCC[N+](=O)[O-]	C=CCCCC=[N+]([O-])O	50	47	<1